Calculated reaction energies (gas phase, 298.15 K, ±0.019 to 0.05 eV)

| reaction | type | heat of reaction (eV) | ΔG (eV) |
| --- | --- | --- | --- |
| COC(C)c1ccc2ccc(C)c(N=Cc3cscn3)c2c1 + chlorine (ClCl) ⇌ COC(C)c1ccc2c(Cl)cc(C)c(N=Cc3cscn3)c2c1 + hydrogen chloride (Cl) | chlorination of the aromatic ring | -1.252 | -1.195 |
| COC(C)c1ccc2ccc(C)c(N=Cc3cscn3)c2c1 + chlorine (ClCl) ⇌ COC(C)c1ccc2ccc(CCl)c(N=Cc3cscn3)c2c1 + hydrogen chloride (Cl) | chlorination of a saturated carbon | -1.208 | -1.161 |
| COC(C)c1ccc2ccc(C)c(N=Cc3cscn3)c2c1 + nitric acid (O[N+](=O)[O-]) ⇌ COC(C)c1cc([N+](=O)[O-])c2ccc(C)c(N=Cc3cscn3)c2c1 + water (O) | nitration of the aromatic ring with nitric acid | -1.192 | -1.116 |
| COC(C)c1ccc2ccc(C)c(N=Cc3cscn3)c2c1 + nitric acid (O[N+](=O)[O-]) ⇌ COC(C)c1ccc2ccc(C)c(N=Cc3csc([N+](=O)[O-])n3)c2c1 + water (O) | nitration of the aromatic ring with nitric acid | -0.994 | -0.924 |
| CC(C=O)C1CO1 + hydroxylamine (NO) ⇌ CC(C=NO)C1CO1 + water (O) | oxime formation | -0.566 | -0.505 |
| CC(C=O)C1CO1 + methanol (CO) ⇌ COC(O)C(C)C1CO1 | addition of methanol to the carbonyl group | -0.635 | -0.051 |
| CC(C=O)C1CO1 + methylamine (CN) ⇌ CN=CC(C)C1CO1 + water (O) | imine formation with methylamine | -0.234 | -0.172 |
| CC(C=O)C1CO1 + hydrogen cyanide (C#N) ⇌ CC(C(O)C#N)C1CO1 | addition of hydrogen cyanide to the carbonyl group | -0.695 | -0.184 |
| CC(C)(C)C(O)C(=O)OCCl + water (O) ⇌ CC(C)(C)C(O)C(=O)O + OCCl | hydrolysis of the C(=O)-O bond | 0.049 | -0.023 |
| CC(C)(C)C(O)C(=O)OCCl + methane (C) ⇌ CC(O)C(C)(C)C + O=COCCl | exchange of groups with methane | 0.499 | 0.365 |
| CC(C)(C)C(O)C(=O)OCCl + water (O) ⇌ CC(C)(C)C(O)C(=O)OCO + hydrogen chloride (Cl) | exchange of chlorine for hydroxyl | -0.109 | -0.074 |
| CC(C)(C)C(O)C(=O)OCCl + methane (C) ⇌ CC(=O)OCCl + CC(C)(C)CO | exchange of groups with methane | 0.263 | 0.086 |
| OOCCS + dimethyl sulfide (CSC) ⇌ OCCS + dimethyl sulfoxide (CS(C)=O) | oxidation of dimethyl sulfide by the hydroperoxide | -1.997 | -1.960 |
| OOCCS + methane (C) ⇌ CCS + methyl hydroperoxide (COO) | exchange of groups with methane | 0.250 | 0.156 |
| OOCCS + methane (C) ⇌ CCOO + methanethiol (CS) | exchange of groups with methane | 0.159 | 0.063 |
| OOCCS + chlorine (ClCl) ⇌ OOCC(S)Cl + hydrogen chloride (Cl) | chlorination of a saturated carbon | -1.189 | -1.159 |
| CC(C)(C)CC(O)CS(C)(=O)=O ⇌ CC(C)(C)CC=CS(C)(=O)=O + water (O) | loss of water | 0.516 | -0.013 |
| CC(C)(C)CC(O)CS(C)(=O)=O + chlorine (ClCl) ⇌ CC(C)(C)C(Cl)C(O)CS(C)(=O)=O + hydrogen chloride (Cl) | chlorination of a saturated carbon | -1.272 | -1.236 |
| CC(C)(C)CC(O)CS(C)(=O)=O + methane (C) ⇌ CC(C)(C)CCO + CCS(C)(=O)=O | exchange of groups with methane | 0.352 | 0.181 |
| CC(C)(C)CC(O)CS(C)(=O)=O ⇌ CC(C)(C)CC(=O)CS(C)(=O)=O + hydrogen ([H][H]) | loss of hydrogen from the alcohol | 0.668 | 0.271 |
| C=CSC(C=C)C1CC1 + hydrogen ([H][H]) ⇌ C=CSC(CC)C1CC1 | hydrogenation of the C=C bond | -1.301 | -0.935 |
| C=CSC(C=C)C1CC1 + water (O) ⇌ C=CSC(C(C)O)C1CC1 | addition of water to the C=C bond | -0.547 | -0.055 |
| C=CSC(C=C)C1CC1 + water (O) ⇌ C=CC(SC(C)O)C1CC1 | addition of water to the C=C bond | -0.563 | -0.062 |
| C=CSC(C=C)C1CC1 + methane (C) ⇌ ethylene (C=C) + C=CSC(C)C1CC1 | exchange of groups with methane | 0.211 | 0.159 |
| OB(O)COCOc1ccccc1 + nitric acid (O[N+](=O)[O-]) ⇌ O=[N+]([O-])c1ccc(OCOCB(O)O)cc1 + water (O) | nitration of the aromatic ring with nitric acid | -1.358 | -1.290 |
| OB(O)COCOc1ccccc1 + chlorine (ClCl) ⇌ OB(O)C(Cl)OCOc1ccccc1 + hydrogen chloride (Cl) | chlorination of a saturated carbon | -1.227 | -1.193 |
| OB(O)COCOc1ccccc1 + chlorine (ClCl) ⇌ OB(O)COCOc1ccc(Cl)cc1 + hydrogen chloride (Cl) | chlorination of the aromatic ring | -1.257 | -1.232 |
| OB(O)COCOc1ccccc1 + chlorine (ClCl) ⇌ OB(O)COCOc1ccccc1Cl + hydrogen chloride (Cl) | chlorination of the aromatic ring | -1.122 | -1.089 |
| C#CC1COC(C#C)C1 + chlorine (ClCl) ⇌ C#CC1CC(Cl)(C#C)CO1 + hydrogen chloride (Cl) | chlorination of a saturated carbon | -1.195 | -1.153 |
| C#CC1COC(C#C)C1 + methane (C) ⇌ acetylene (C#C) + C#CC1CC(C)CO1 | exchange of groups with methane | 0.261 | 0.264 |
| C#CC1COC(C#C)C1 + hydrogen ([H][H]) ⇌ C#CC1COC(C=C)C1 | hydrogenation of the C#C bond to C=C | -1.869 | -1.474 |
| C#CC1COC(C#C)C1 + hydrogen ([H][H]) ⇌ C#CC1CC(C=C)CO1 | hydrogenation of the C#C bond to C=C | -1.782 | -1.394 |
| C=CCC=NC + hydrogen bromide (Br) ⇌ CN=CCCCBr | addition of hydrogen bromide to the C=C bond | -0.800 | -0.308 |
| C=CCC=NC + bromine (BrBr) ⇌ CN=CCC(Br)CBr | addition of bromine to the C=C bond | -1.296 | -0.789 |
| C=CCC=NC + chlorine (ClCl) ⇌ C=CCC=NCCl + hydrogen chloride (Cl) | chlorination of a saturated carbon | -1.210 | -1.186 |
| C=CCC=NC + water (O) ⇌ CN=CCCCO | addition of water to the C=C bond | -0.478 | 0.042 |
| CC(C)C(C)CS(C)(=O)=O + chlorine (ClCl) ⇌ CC(C)C(C)C(Cl)S(C)(=O)=O + hydrogen chloride (Cl) | chlorination of a saturated carbon | -1.101 | -1.061 |
| CC(C)C(C)CS(C)(=O)=O + methane (C) ⇌ ethane (CC) + CCC(C)CS(C)(=O)=O | exchange of groups with methane | 0.153 | 0.097 |
| CC(C)C(C)CS(C)(=O)=O + chlorine (ClCl) ⇌ CC(CCl)C(C)CS(C)(=O)=O + hydrogen chloride (Cl) | chlorination of a saturated carbon | -1.257 | -1.209 |
| COC(c1c(F)cccc1C=NO)C(C)(C)C + chlorine (ClCl) ⇌ COC(c1c(C=NO)ccc(Cl)c1F)C(C)(C)C + hydrogen chloride (Cl) | chlorination of the aromatic ring | -1.163 | -1.142 |
| COC(c1c(F)cccc1C=NO)C(C)(C)C + methane (C) ⇌ isobutane (CC(C)C) + COC(C)c1c(F)cccc1C=NO | exchange of groups with methane | 0.172 | 0.048 |
| COC(c1c(F)cccc1C=NO)C(C)(C)C + chlorine (ClCl) ⇌ COC(c1c(F)cc(Cl)cc1C=NO)C(C)(C)C + hydrogen chloride (Cl) | chlorination of the aromatic ring | -1.243 | -1.219 |
| COC(c1c(F)cccc1C=NO)C(C)(C)C + nitric acid (O[N+](=O)[O-]) ⇌ COC(c1c(C=NO)ccc([N+](=O)[O-])c1F)C(C)(C)C + water (O) | nitration of the aromatic ring with nitric acid | -1.007 | -0.945 |
| Cc1cc(N(C)C)oc1S + chlorine (ClCl) ⇌ Cc1c(S)oc(N(C)C)c1Cl + hydrogen chloride (Cl) | chlorination of the aromatic ring | -1.098 | -1.079 |
| Cc1cc(N(C)C)oc1S + chlorine (ClCl) ⇌ Cc1cc(N(C)CCl)oc1S + hydrogen chloride (Cl) | chlorination of a saturated carbon | -1.410 | -1.373 |
| Cc1cc(N(C)C)oc1S + chlorine (ClCl) ⇌ CN(C)c1cc(CCl)c(S)o1 + hydrogen chloride (Cl) | chlorination of a saturated carbon | -1.173 | -1.146 |
| Cc1cc(N(C)C)oc1S + nitric acid (O[N+](=O)[O-]) ⇌ Cc1c(S)oc(N(C)C)c1[N+](=O)[O-] + water (O) | nitration of the aromatic ring with nitric acid | -1.195 | -1.126 |